Conformers, calculated (isolated molecules, atoms numbered as in the SMILES, hydrogens last, ±0.1 kcal/mol)

COc1ncc(C(=O)O[C@@H]2[C@H](O)C[C@H]2F)nn1:

conformer,shape,ΔE (kcal/mol)
1,C1-O2-C3-N4 -180°; C5-C6-C7-O8 2°; C6-C7-O9-C10 -179°; C7-O9-C10-C11 -53°; C10-C11-O12-H24 82°,0.00
2,C1-O2-C3-N4 179°; C5-C6-C7-O8 -6°; C6-C7-O9-C10 179°; C7-O9-C10-C11 -164°; C10-C11-O12-H24 52°,0.50
3,C1-O2-C3-N4 180°; C5-C6-C7-O8 180°; C6-C7-O9-C10 -179°; C7-O9-C10-C11 -55°; C10-C11-O12-H24 85°,0.69
4,C1-O2-C3-N4 0°; C5-C6-C7-O8 -4°; C6-C7-O9-C10 180°; C7-O9-C10-C11 -165°; C10-C11-O12-H24 52°,1.19
5,C1-O2-C3-N4 0°; C5-C6-C7-O8 177°; C6-C7-O9-C10 -180°; C7-O9-C10-C11 -55°; C10-C11-O12-H24 85°,1.45

COc1ncc(C(=O)O[C@H]2[C@H](F)C[C@@H]2O)nn1:

conformer,shape,ΔE (kcal/mol)
1,C1-O2-C3-N4 -180°; C5-C6-C7-O8 -3°; C6-C7-O9-C10 -178°; C7-O9-C10-C11 -165°; C13-C14-O15-H27 -159°; hydrogen bond O15-H···O8 2.13 Å,0.00
2,C1-O2-C3-N4 0°; C5-C6-C7-O8 -3°; C6-C7-O9-C10 -178°; C7-O9-C10-C11 -166°; C13-C14-O15-H27 -158°; hydrogen bond O15-H···O8 2.12 Å,0.77
3,C1-O2-C3-N4 -180°; C5-C6-C7-O8 -4°; C6-C7-O9-C10 178°; C7-O9-C10-C11 94°; C13-C14-O15-H27 175°,3.34

COc1ncc(C(C)C)c(C#N)n1:

conformer,shape,ΔE (kcal/mol)
1,C1-O2-C3-N4 180°; C5-C6-C7-C8 -62°,0.00
2,C1-O2-C3-N4 0°; C5-C6-C7-C8 117°,1.07

COc1ncc(C(C)C)cc1C:

conformer,shape,ΔE (kcal/mol)
1,C1-O2-C3-N4 0°; C5-C6-C7-C8 117°,0.00
2,C1-O2-C3-N4 0°; C5-C6-C7-C8 21°,0.67

COc1ncc([C@@H](C)[C@]23CCCCC[C@@H]2CCCCC3)cn1:

conformer,shape,ΔE (kcal/mol)
1,C1-O2-C3-N4 1°; C5-C6-C7-C8 133°; C6-C7-C9-C10 174°,0.00
2,C1-O2-C3-N4 -180°; C5-C6-C7-C8 134°; C6-C7-C9-C10 174°,0.03
3,C1-O2-C3-N4 -180°; C5-C6-C7-C8 128°; C6-C7-C9-C10 -59°,0.27
4,C1-O2-C3-N4 -1°; C5-C6-C7-C8 -49°; C6-C7-C9-C10 174°,1.41
5,C1-O2-C3-N4 180°; C5-C6-C7-C8 -42°; C6-C7-C9-C10 -52°,1.86

COc1ncc([C@@H](C)[C@]23CCCCC[C@H]2CCCCC3)cn1:

conformer,shape,ΔE (kcal/mol)
1,C1-O2-C3-N4 -179°; C5-C6-C7-C8 133°; C6-C7-C9-C10 179°,0.00
2,C1-O2-C3-N4 1°; C5-C6-C7-C8 133°; C6-C7-C9-C10 -179°,0.00
3,C1-O2-C3-N4 -180°; C5-C6-C7-C8 141°; C6-C7-C9-C10 -173°,0.82
4,C1-O2-C3-N4 0°; C5-C6-C7-C8 138°; C6-C7-C9-C10 -173°,0.83
5,C1-O2-C3-N4 1°; C5-C6-C7-C8 137°; C6-C7-C9-C10 -60°,2.59